Conformers (computed, isolated molecules, atoms numbered as in the SMILES, hydrogens last, machine-learned potential, ±0.1 kcal/mol):

**N/C=C\C1CCC1**

conformer  shape                               relative energy (kcal/mol)
1          H8-N1-C2-C3 -24°; C2-C3-C4-C5 74°   0.00
2          H8-N1-C2-C3 24°; C2-C3-C4-C5 -172°  0.74
3          H8-N1-C2-C3 154°; C2-C3-C4-C5 -57°  1.58

**C#C/C=C/N(C)CC#C**

conformer  shape                              relative energy (kcal/mol)
1          C3-C4-N5-C6 -9°; C4-N5-C7-C8 79°   0.00
2          C3-C4-N5-C6 149°; C4-N5-C7-C8 72°  0.39

**C#C/C=C\N(C)CC#C**

conformer  shape                                relative energy (kcal/mol)
1          C3-C4-N5-C6 158°; C4-N5-C7-C8 77°    0.00
2          C3-C4-N5-C6 14°; C4-N5-C7-C8 -80°    0.09
3          C3-C4-N5-C6 154°; C4-N5-C7-C8 -159°  0.96

**C#C/C=C\N(C)CCCl**

conformer  shape                                                  relative energy (kcal/mol)
1          C3-C4-N5-C6 170°; C4-N5-C7-C8 73°; N5-C7-C8-Cl9 70°    0.00
2          C3-C4-N5-C6 -6°; C4-N5-C7-C8 81°; N5-C7-C8-Cl9 -180°   0.93
3          C3-C4-N5-C6 8°; C4-N5-C7-C8 -95°; N5-C7-C8-Cl9 62°     1.21
4          C3-C4-N5-C6 0°; C4-N5-C7-C8 -74°; N5-C7-C8-Cl9 -67°    1.63
5          C3-C4-N5-C6 170°; C4-N5-C7-C8 104°; N5-C7-C8-Cl9 -56°  2.31

**C#C/C=C/N(C)CCOC**

conformer  shape                                                                      relative energy (kcal/mol)
1          C3-C4-N5-C6 -5°; C4-N5-C7-C8 76°; N5-C7-C8-O9 67°; C7-C8-O9-C10 -177°      0.00
2          C3-C4-N5-C6 -8°; C4-N5-C7-C8 80°; N5-C7-C8-O9 -67°; C7-C8-O9-C10 173°      0.66
3          C3-C4-N5-C6 165°; C4-N5-C7-C8 76°; N5-C7-C8-O9 69°; C7-C8-O9-C10 -178°     0.69
4          C3-C4-N5-C6 -6°; C4-N5-C7-C8 80°; N5-C7-C8-O9 178°; C7-C8-O9-C10 179°      0.90
5          C3-C4-N5-C6 -163°; C4-N5-C7-C8 -77°; N5-C7-C8-O9 179°; C7-C8-O9-C10 -179°  1.76

**C#C/C=C\N(C)CCOC**

conformer  shape                                                                       relative energy (kcal/mol)
1          C3-C4-N5-C6 -168°; C4-N5-C7-C8 -74°; N5-C7-C8-O9 -68°; C7-C8-O9-C10 178°    0.00
2          C3-C4-N5-C6 -3°; C4-N5-C7-C8 79°; N5-C7-C8-O9 68°; C7-C8-O9-C10 -178°       1.26
3          C3-C4-N5-C6 10°; C4-N5-C7-C8 -85°; N5-C7-C8-O9 65°; C7-C8-O9-C10 -175°      1.39
4          C3-C4-N5-C6 -165°; C4-N5-C7-C8 -78°; N5-C7-C8-O9 -177°; C7-C8-O9-C10 -176°  1.44
5          C3-C4-N5-C6 -6°; C4-N5-C7-C8 82°; N5-C7-C8-O9 179°; C7-C8-O9-C10 -180°      1.76